Isomers (calculated, isolated molecules, 298.15 K)

C14H14O2 (±1.1 kJ/mol):

{"isomer": "C#CC[C@@H]1COC(=O)[C@H]1c1ccc(C)cc1", "enthalpy_above_the_lowest_of_these_kj_per_mol": 0.0}
{"isomer": "C#CC[C@@H]1COC(=O)[C@@H]1c1ccc(C)cc1", "enthalpy_above_the_lowest_of_these_kj_per_mol": 5.1}

C19H23NO4 (±4 kJ/mol):

{"isomer": "Nc1cccc([C@@H](O)O[C@]2(C[C@H](O)c3ccccc3)CCCO2)c1", "enthalpy_above_the_lowest_of_these_kj_per_mol": 0.0}
{"isomer": "C=CC[C@H]1[C@@H](OC(=O)c2ccc(C(=O)OC)cc2)CNC[C@@H]1C=C", "enthalpy_above_the_lowest_of_these_kj_per_mol": 56.3}
{"isomer": "COC(=O)CC(=O)[C@@H]1C[C@H](C(=O)c2cc(C)ccc2C)C[C@@H]2N[C@@H]21", "enthalpy_above_the_lowest_of_these_kj_per_mol": 58.6}

C11H12N6O4 (±1.3 kJ/mol):

{"isomer": "CN[C@@H]1OCC[C@@]1(C#N)C(=O)NC(=O)Oc1cncnn1", "enthalpy_above_the_lowest_of_these_kj_per_mol": 0.0}
{"isomer": "CN[C@@H]1OCC[C@]1(C#N)C(=O)NC(=O)Oc1cncnn1", "enthalpy_above_the_lowest_of_these_kj_per_mol": 6.3}

C3H7ClN2O2 (±1.5 kJ/mol):

{"isomer": "O=C(NCO)NCCl", "enthalpy_above_the_lowest_of_these_kj_per_mol": 0.0}
{"isomer": "N[C@@H](CCCl)[N+](=O)[O-]", "enthalpy_above_the_lowest_of_these_kj_per_mol": 293.0}
{"isomer": "N[C@@H](CCl)C[N+](=O)[O-]", "enthalpy_above_the_lowest_of_these_kj_per_mol": 312.6}
{"isomer": "NCC[C@@H](Cl)[N+](=O)[O-]", "enthalpy_above_the_lowest_of_these_kj_per_mol": 332.3}

C9H13N (±1.9 kJ/mol):

{"isomer": "CN(C)C1C=CC=CC=C1", "enthalpy_above_the_lowest_of_these_kj_per_mol": 0.0}
{"isomer": "N[C@H]1C=C[C@H](C2CC2)C=C1", "enthalpy_above_the_lowest_of_these_kj_per_mol": 0.6}
{"isomer": "C1=CCN(C2CCC2)C=C1", "enthalpy_above_the_lowest_of_these_kj_per_mol": 8.1}
{"isomer": "CN(C)[C@H]1[C@@H]2C=CC=C[C@@H]21", "enthalpy_above_the_lowest_of_these_kj_per_mol": 14.2}

C10H16F2O3S (±1.1 kJ/mol):

{"isomer": "CS(=O)(=O)[C@@]12CCC[C@@H]1[C@H](C(F)F)OCC2", "enthalpy_above_the_lowest_of_these_kj_per_mol": 0.0}
{"isomer": "CS(=O)(=O)[C@@]12CCC[C@@H]1[C@@H](C(F)F)OCC2", "enthalpy_above_the_lowest_of_these_kj_per_mol": 5.9}
{"isomer": "CS(=O)(=O)[C@@]12CCC[C@H]1[C@H](C(F)F)OCC2", "enthalpy_above_the_lowest_of_these_kj_per_mol": 21.6}
{"isomer": "CS(=O)(=O)[C@@]12CCC[C@H]1[C@@H](C(F)F)OCC2", "enthalpy_above_the_lowest_of_these_kj_per_mol": 46.0}

C9H19NO (±0.9 kJ/mol):

{"isomer": "CC(C)[C@@H]1CCC[C@H](CO)N1", "enthalpy_above_the_lowest_of_these_kj_per_mol": 0.0}
{"isomer": "CC(C)[C@@H]1CCC[C@@H](CO)N1", "enthalpy_above_the_lowest_of_these_kj_per_mol": 13.6}

C11H14O (±0.9 kJ/mol):

{"isomer": "CC#C/C=C/C=C/C=C/COC", "enthalpy_above_the_lowest_of_these_kj_per_mol": 0.0}
{"isomer": "CC#C/C=C/C=C\\C=C\\COC", "enthalpy_above_the_lowest_of_these_kj_per_mol": 6.0}
{"isomer": "CC#C/C=C/C=C/C=C\\COC", "enthalpy_above_the_lowest_of_these_kj_per_mol": 6.0}
{"isomer": "CC#C/C=C/C=C\\C=C/COC", "enthalpy_above_the_lowest_of_these_kj_per_mol": 13.0}